Computed electron affinities of radicals (gas phase, 298.15 K, machine-learned potential, ±1.7 kJ/mol)

| radical | anion | electron affinity (kJ/mol) |
| --- | --- | --- |
| O=C(O)[N]S | O=C(O)[N-]S | 239 |
| O=C(O)N[S] | O=C(O)N[S-] | 243 |